A relaxed molecule, calculated positions (Å). Atoms in the order of the SMILES, hydrogens last

atom x y z
C1 -1.767 0.798 -0.359
C2 -0.473 0.617 -1.164
C3 -0.797 0.010 -2.522
C4 0.216 1.971 -1.345
C5 0.415 -0.340 -0.376
O6 0.534 -1.505 -0.689
C7 1.148 0.196 0.842
C8 1.584 -0.927 1.762
C9 0.386 -1.625 2.368
O10 -0.732 -1.178 2.345
S11 0.796 -3.169 3.159
H12 -1.579 1.240 0.619
H13 -2.440 1.457 -0.908
H14 -2.264 -0.158 -0.205
H15 0.109 -0.149 -3.107
H16 -1.293 -0.951 -2.411
H17 -1.453 0.684 -3.075
H18 0.417 2.459 -0.392
H19 -0.431 2.629 -1.925
H20 1.158 1.867 -1.885
H21 2.022 0.748 0.487
H22 0.519 0.908 1.373
H23 2.190 -0.546 2.586
H24 2.181 -1.664 1.227
H25 -0.450 -3.375 3.597

Bonds of each atom but hydrogen, with their lengths:
C1: C2 1.535, H12 1.090, H13 1.090, H14 1.088
C2: C1 1.535, C3 1.522, C4 1.530, C5 1.525
C3: C2 1.522, H15 1.090, H16 1.087, H17 1.091
C4: C2 1.530, H18 1.089, H19 1.090, H20 1.091
C5: C2 1.525, O6 1.212, C7 1.519
O6: C5 1.212
C7: C5 1.519, C8 1.516, H21 1.093, H22 1.088
C8: C7 1.516, C9 1.513, H23 1.092, H24 1.089
C9: C8 1.513, O10 1.204, S11 1.783
O10: C9 1.204
S11: C9 1.783, H25 1.337

Double bonds: C5=O6, C9=O10

SMILES: CC(C)(C)C(=O)CCC(=O)S